# Enthalpies of homolysis (calculated, isolated molecules, 298.15 K, from a machine-learned potential, ±2 kJ/mol)

## CC(=O)ONCc1ccc(N)cc1

bond  radicals formed                                enthalpy of homolysis (kJ/mol)
N-O   CC([O])=O + [NH]Cc1ccc(N)cc1                   244.3
C-N   CC(=O)O[NH] + [CH2]c1ccc(N)cc1                 263.6
C-O   acetyl radical, C[C]=O + Nc1ccc(CN[O])cc1      291.0
C-H   CC(=O)ON[CH]c1ccc(N)cc1 + hydrogen atom, [H]   358.5
N-H   CC(=O)O[N]Cc1ccc(N)cc1 + hydrogen atom, [H]    369.7
N-H   CC(=O)ONCc1ccc([NH])cc1 + hydrogen atom, [H]   379.9
C-C   methyl radical, [CH3] + Nc1ccc(CNO[C]=O)cc1    395.7
C-H   [CH2]C(=O)ONCc1ccc(N)cc1 + hydrogen atom, [H]  415.0
C-C   [CH2]NOC(C)=O + Nc1cc[c]cc1                    420.6
C-N   CC(=O)ONCc1cc[c]cc1 + amino radical, [NH2]     436.9
C-H   CC(=O)ONCc1[c]cc(N)cc1 + hydrogen atom, [H]    471.4
C-H   CC(=O)ONCc1c[c]c(N)cc1 + hydrogen atom, [H]    473.3

## CC(=O)ONCc1ccc([N+](=O)[O-])cc1

bond  radicals formed                                           enthalpy of homolysis (kJ/mol)
N-O   CC([O])=O + [NH]Cc1ccc([N+](=O)[O-])cc1                   238.7
C-N   CC(=O)O[NH] + [CH2]c1ccc([N+](=O)[O-])cc1                 260.8
C-O   acetyl radical, C[C]=O + [O]NCc1ccc([N+](=O)[O-])cc1      293.9
C-N   CC(=O)ONCc1cc[c]cc1 + O=[N+][O-]                          307.8
C-H   CC(=O)ON[CH]c1ccc([N+](=O)[O-])cc1 + hydrogen atom, [H]   352.9
N-H   CC(=O)O[N]Cc1ccc([N+](=O)[O-])cc1 + hydrogen atom, [H]    371.2
C-C   methyl radical, [CH3] + O=[C]ONCc1ccc([N+](=O)[O-])cc1    398.0
C-H   [CH2]C(=O)ONCc1ccc([N+](=O)[O-])cc1 + hydrogen atom, [H]  414.2
C-C   [CH2]NOC(C)=O + O=[N+]([O-])c1cc[c]cc1                    417.5
C-H   CC(=O)ONCc1[c]cc([N+](=O)[O-])cc1 + hydrogen atom, [H]    475.1
C-H   CC(=O)ONCc1c[c]c([N+](=O)[O-])cc1 + hydrogen atom, [H]    483.1

## CC(=O)ONCc1ccco1

bond  radicals formed                            enthalpy of homolysis (kJ/mol)
N-O   CC([O])=O + [NH]Cc1ccco1                   246.2
C-N   CC(=O)O[NH] + [CH2]c1ccco1                 251.6
C-O   acetyl radical, C[C]=O + [O]NCc1ccco1      296.0
C-H   CC(=O)ON[CH]c1ccco1 + hydrogen atom, [H]   355.1
N-H   CC(=O)O[N]Cc1ccco1 + hydrogen atom, [H]    377.1
C-C   methyl radical, [CH3] + O=[C]ONCc1ccco1    396.1
C-H   [CH2]C(=O)ONCc1ccco1 + hydrogen atom, [H]  413.4
C-C   [CH2]NOC(C)=O + [c]1ccco1                  453.5
C-H   CC(=O)ONCc1c[c]co1 + hydrogen atom, [H]    501.7
C-H   CC(=O)ONCc1[c]cco1 + hydrogen atom, [H]    501.8
C-H   CC(=O)ONCc1cc[c]o1 + hydrogen atom, [H]    502.0